Computed electron affinities of radicals (isolated molecules, 298.15 K, ±1.8 kJ/mol)

radical	anion	electron affinity (kJ/mol)
O=C1OCC[C]1S	O=C1OCC[C-]1S	172
C=NC(=O)[CH]P(C)C	C=NC(=O)[CH-]P(C)C	221
O=C1OCCC1[S]	O=C1OCCC1[S-]	261
COC(C)([O])F	COC(C)([O-])F	318
[C]#Cn1nnnc1Cl	[C-]#Cn1nnnc1Cl	403